**Computed conformers (isolated molecules, atoms numbered as in the SMILES, hydrogens last, ±0.4 kJ/mol)**

NC(=O)[C@]1(S(=O)(=O)CC(=O)O)CCC[C@@H]1OC[C@@H]1CCCCO1:

conformer,shape,energy above the lowest (kJ/mol)
1,H24-N1-C2-O3 -4°; N1-C2-C4-S5 -104°; C2-C4-S5-O6 -170°; C4-S5-C8-C9 -61°; S5-C8-C9-O10 -89°; C17 on C18 equatorial; hydrogen bond N1-H···O16 1.85 Å; hydrogen bond O11-H···O3 1.73 Å,0.00
2,H24-N1-C2-O3 -9°; N1-C2-C4-S5 -103°; C2-C4-S5-O6 177°; C4-S5-C8-C9 -96°; S5-C8-C9-O10 85°; C17 on C18 equatorial; hydrogen bond N1-H···O16 1.91 Å,3.86
3,H24-N1-C2-O3 7°; N1-C2-C4-S5 -83°; C2-C4-S5-O6 -65°; C4-S5-C8-C9 150°; S5-C8-C9-O10 -105°; C17 on C18 equatorial; hydrogen bond N1-H···O16 1.98 Å,8.20
4,H24-N1-C2-O3 -173°; N1-C2-C4-S5 -61°; C2-C4-S5-O6 46°; C4-S5-C8-C9 54°; S5-C8-C9-O10 62°; C17 on C18 equatorial; hydrogen bond N1-H···O6 2.26 Å,19.39
5,H24-N1-C2-O3 -152°; N1-C2-C4-S5 -167°; C2-C4-S5-O6 -67°; C4-S5-C8-C9 45°; S5-C8-C9-O10 77°; hydrogen bond N1-H···O16 1.91 Å; hydrogen bond O11-H···O23 1.75 Å,22.86

NC(=O)[C@]1(S(N)(=O)=O)CCCCC[C@@H](NO)S1:

conformer,shape,energy above the lowest (kJ/mol)
1,H18-N1-C2-O3 -170°; N1-C2-C4-S5 -61°; C2-C4-S5-N6 -163°; C4-S5-N6-H20 -84°; C13-C14-N15-O16 -169°; hydrogen bond N1-H···O8 2.24 Å; hydrogen bond O16-H···O8 2.05 Å,0.00
2,H18-N1-C2-O3 179°; N1-C2-C4-S5 126°; C2-C4-S5-N6 68°; C4-S5-N6-H20 69°; C13-C14-N15-O16 -65°; hydrogen bond N6-H···O3 2.15 Å; hydrogen bond N15-H···O7 2.05 Å,8.37
3,H18-N1-C2-O3 -3°; N1-C2-C4-S5 -129°; C2-C4-S5-N6 -61°; C4-S5-N6-H20 -82°; C13-C14-N15-O16 -55°; hydrogen bond N6-H···O3 2.01 Å,14.31
4,H18-N1-C2-O3 -3°; N1-C2-C4-S5 -61°; C2-C4-S5-N6 -56°; C4-S5-N6-H20 -112°; C13-C14-N15-O16 -57°; hydrogen bond N1-H···O7 2.17 Å; hydrogen bond N15-H···O8 2.13 Å,18.22
5,H18-N1-C2-O3 -161°; N1-C2-C4-S5 -70°; C2-C4-S5-N6 64°; C4-S5-N6-H20 99°; C13-C14-N15-O16 68°,22.29

NC(=O)[C@]1(S(N)(=O)=O)S[C@H](F)[C@]1(F)CCO:

conformer,shape,energy above the lowest (kJ/mol)
1,H17-N1-C2-O3 3°; N1-C2-C4-S5 127°; C2-C4-S5-N6 62°; C4-S5-N6-H19 -53°; C10-C12-C14-C15 78°; hydrogen bond N6-H···O3 2.13 Å,0.00
2,H17-N1-C2-O3 -178°; N1-C2-C4-S5 125°; C2-C4-S5-N6 63°; C4-S5-N6-H19 -54°; C10-C12-C14-C15 78°; hydrogen bond N6-H···O3 2.15 Å,6.38
3,H17-N1-C2-O3 -7°; N1-C2-C4-S5 -56°; C2-C4-S5-N6 -60°; C4-S5-N6-H19 -102°; C10-C12-C14-C15 78°; hydrogen bond N1-H···O7 2.03 Å,12.98
4,H17-N1-C2-O3 -7°; N1-C2-C4-S5 -57°; C2-C4-S5-N6 -60°; C4-S5-N6-H19 125°; C10-C12-C14-C15 76°; hydrogen bond N1-H···O7 2.04 Å,13.76
5,H17-N1-C2-O3 -166°; N1-C2-C4-S5 -53°; C2-C4-S5-N6 180°; C4-S5-N6-H19 -111°; C10-C12-C14-C15 68°; hydrogen bond N1-H···O7 2.02 Å,17.24

NC(=O)[C@]1(S(N)(=O)=O)S[C@@H](F)[C@]1(F)CCO:

conformer,shape,energy above the lowest (kJ/mol)
1,H17-N1-C2-O3 -166°; N1-C2-C4-S5 -51°; C2-C4-S5-N6 -179°; C4-S5-N6-H19 65°; C10-C12-C14-C15 63°; hydrogen bond N1-H···O7 1.99 Å,0.00
2,H17-N1-C2-O3 -4°; N1-C2-C4-S5 19°; C2-C4-S5-N6 -168°; C4-S5-N6-H19 68°; C10-C12-C14-C15 -165°; hydrogen bond N1-H···O7 1.96 Å; hydrogen bond O16-H···O8 2.01 Å,3.58
3,H17-N1-C2-O3 -167°; N1-C2-C4-S5 -51°; C2-C4-S5-N6 -179°; C4-S5-N6-H19 66°; C10-C12-C14-C15 72°; hydrogen bond N1-H···O7 2.00 Å,5.59
4,H17-N1-C2-O3 168°; N1-C2-C4-S5 106°; C2-C4-S5-N6 66°; C4-S5-N6-H19 -54°; C10-C12-C14-C15 -53°; hydrogen bond N6-H···O3 2.27 Å,11.42
5,H17-N1-C2-O3 10°; N1-C2-C4-S5 121°; C2-C4-S5-N6 67°; C4-S5-N6-H19 66°; C10-C12-C14-C15 -178°; hydrogen bond N6-H···O16 2.01 Å; hydrogen bond N6-H···O3 2.26 Å,18.79

NC(=O)[C@]1(S(N)(=O)=O)S[C@@H](F)[C@@]1(F)CCO:

conformer,shape,energy above the lowest (kJ/mol)
1,H17-N1-C2-O3 -174°; N1-C2-C4-S5 132°; C2-C4-S5-N6 63°; C4-S5-N6-H19 159°; C10-C12-C14-C15 -72°; hydrogen bond N6-H···O3 2.13 Å,0.00
2,H17-N1-C2-O3 167°; N1-C2-C4-S5 -114°; C2-C4-S5-N6 -65°; C4-S5-N6-H19 -78°; C10-C12-C14-C15 -174°; hydrogen bond N6-H···O3 2.09 Å,1.50
3,H17-N1-C2-O3 -2°; N1-C2-C4-S5 131°; C2-C4-S5-N6 64°; C4-S5-N6-H19 157°; C10-C12-C14-C15 -67°; hydrogen bond N6-H···O3 2.14 Å,4.82
4,H17-N1-C2-O3 170°; N1-C2-C4-S5 -109°; C2-C4-S5-N6 -65°; C4-S5-N6-H19 -78°; C10-C12-C14-C15 -65°; hydrogen bond N6-H···O3 2.12 Å,5.88
5,H17-N1-C2-O3 167°; N1-C2-C4-S5 134°; C2-C4-S5-N6 66°; C4-S5-N6-H19 161°; C10-C12-C14-C15 -76°; hydrogen bond N6-H···O3 2.10 Å,10.05

NC(=O)[C@]1([N+](=O)[O-])C[C@](CC(=O)c2nnc[nH]2)([N+](=O)[O-])CN[C@@H]1N:

conformer,shape,energy above the lowest (kJ/mol)
1,H25-N1-C2-O3 -172°; N1-C2-C4-N5 -52°; C2-C4-N5-O6 96°; C8-C9-C10-C11 -175°; C9-C10-C11-O12 86°; C2 on C4 equatorial; N5 on C4 axial; C10 on C9 axial; N18 on C9 equatorial; N24 on C23 axial,0.00
2,H25-N1-C2-O3 161°; N1-C2-C4-N5 69°; C2-C4-N5-O6 110°; C8-C9-C10-C11 -167°; C9-C10-C11-O12 -48°; C2 on C4 equatorial; N5 on C4 axial; C10 on C9 axial; N18 on C9 equatorial; N24 on C23 axial; hydrogen bond N1-H···O7 2.23 Å; hydrogen bond N24-H···O3 2.13 Å,1.61
3,H25-N1-C2-O3 179°; N1-C2-C4-N5 -146°; C2-C4-N5-O6 -99°; C8-C9-C10-C11 179°; C9-C10-C11-O12 -67°; hydrogen bond N1-H···N24 1.90 Å; hydrogen bond N24-H···O20 2.12 Å,12.33
4,H25-N1-C2-O3 7°; N1-C2-C4-N5 -110°; C2-C4-N5-O6 -138°; C8-C9-C10-C11 -173°; C9-C10-C11-O12 4°; C2 on C4 axial; N5 on C4 equatorial; C10 on C9 equatorial; N18 on C9 axial; N24 on C23 equatorial; hydrogen bond N1-H···N24 2.16 Å; hydrogen bond N24-H···O7 2.15 Å,16.04
5,H25-N1-C2-O3 -14°; N1-C2-C4-N5 -55°; C2-C4-N5-O6 -50°; C8-C9-C10-C11 56°; C9-C10-C11-O12 -95°; C2 on C4 equatorial; N5 on C4 axial; C10 on C9 axial; N18 on C9 equatorial; N24 on C23 axial,23.96